## Bond dissociation enthalpies, calculated (gas phase, 298.15 K, from a machine-learned potential, ±0.5 kcal/mol)

### CCS(=O)(=O)NCCl

| bond | radicals formed | bond dissociation enthalpy (kcal/mol) |
| --- | --- | --- |
| N-S | CC[S](=O)=O + [NH]CCl | 75.3 |
| C-S | [CH2]C (ethyl radical) + O=[S](=O)NCCl | 76.3 |
| C-Cl | [CH2]NS(=O)(=O)CC + [Cl] (chlorine atom) | 81.2 |
| C-N | CCS([NH])(=O)=O + [CH2]Cl | 88.3 |
| C-C | [CH3] (methyl radical) + [CH2]S(=O)(=O)NCCl | 93.3 |
| C-H | CCS(=O)(=O)N[CH]Cl + [H] (hydrogen atom) | 96.7 |
| C-H | C[CH]S(=O)(=O)NCCl + [H] (hydrogen atom) | 99.9 |
| C-H | [CH2]CS(=O)(=O)NCCl + [H] (hydrogen atom) | 101.3 |
| N-H | CCS(=O)(=O)[N]CCl + [H] (hydrogen atom) | 104.7 |

### CCS(=O)(=O)NCF

| bond | radicals formed | bond dissociation enthalpy (kcal/mol) |
| --- | --- | --- |
| N-S | CC[S](=O)=O + [NH]CF | 75.4 |
| C-S | [CH2]C (ethyl radical) + O=[S](=O)NCF | 76.6 |
| C-C | [CH3] (methyl radical) + [CH2]S(=O)(=O)NCF | 93.4 |
| C-N | CCS([NH])(=O)=O + [CH2]F | 95.0 |
| C-H | C[CH]S(=O)(=O)NCF + [H] (hydrogen atom) | 100.3 |
| C-H | CCS(=O)(=O)N[CH]F + [H] (hydrogen atom) | 100.7 |
| C-H | [CH2]CS(=O)(=O)NCF + [H] (hydrogen atom) | 101.3 |
| N-H | CCS(=O)(=O)[N]CF + [H] (hydrogen atom) | 104.9 |
| C-F | [CH2]NS(=O)(=O)CC + [F] (fluorine atom) | 112.8 |